Enthalpies of isomers, computed (gas phase, 298.15 K):

C4H9NO3S (±0.018 eV):

isomer,enthalpy above the lowest of these (eV)
CS[C@@](N)(O)CC(=O)O,0.000
O=C(NCCO)OCS,0.412
CC(=O)NCS(C)(=O)=O,0.496
CS(=O)(=O)[C@@H](N)CC=O,1.231
CC(=O)ONC[S@@](C)=O,2.719

C8H17BN2O3 (±0.03 eV):

isomer,enthalpy above the lowest of these (eV)
CN[C@@H]1CCCN(C(C)=O)[C@@H]1B(O)O,0.000
CC(C)(C)N1CN[C@@H](B(O)OC=O)C1,1.036

C7H7NO2S (±0.009 eV):

isomer,enthalpy above the lowest of these (eV)
CC(=O)O/N=C\c1cccs1,0.000
CC(=O)O/N=C/c1cccs1,0.009

C12H18BrClF2N2O3 (±0.013 eV):

isomer,enthalpy above the lowest of these (eV)
CCO[C@@H]1NCC[C@@H]2C[C@H](C(F)F)[C@@](Cl)(Br)[C@H]([N+](=O)[O-])[C@H]21,0.000
CCO[C@@H]1NCC[C@@H]2C[C@@H](C(F)F)[C@](Cl)(Br)[C@@H]([N+](=O)[O-])[C@@H]21,0.074
CCO[C@@H]1NCC[C@@H]2C[C@@H](C(F)F)[C@](Cl)(Br)[C@H]([N+](=O)[O-])[C@H]21,0.155
CCO[C@@H]1NCC[C@@H]2C[C@@H](C(F)F)[C@](Cl)(Br)[C@@H]([N+](=O)[O-])[C@H]21,0.281

C13H19N5OS3 (±0.014 eV):

isomer,enthalpy above the lowest of these (eV)
N#C[C@@H](CCC[C@@H]1CSCC[C@@H]2ONC[C@@H]12)Sc1nnns1,0.000
N#C[C@@H](CCC[C@@H]1CSCC[C@H]2ONC[C@H]12)Sc1nnns1,0.057
N#C[C@@H](CCC[C@H]1CSCC[C@@H]2ONC[C@H]12)Sc1nnns1,0.061
N#C[C@@H](CCC[C@H]1CSCC[C@@H]2ONC[C@@H]12)Sc1nnns1,0.074

C8H16O2 (±0.009 eV):

isomer,enthalpy above the lowest of these (eV)
OCC[C@@H]1CC[C@@H](CO)C1,0.000
OCC[C@@H]1CC[C@H](CO)C1,0.016

C6H6F6O (±0.01 eV):

isomer,enthalpy above the lowest of these (eV)
FC(F)(F)[C@@H]1CO[C@@H](C(F)(F)F)C1,0.000
FC(F)(F)[C@@H]1CO[C@H](C(F)(F)F)C1,0.012

C13H21BrN6O2 (±0.014 eV):

isomer,enthalpy above the lowest of these (eV)
CCOCN(C)[C@@]12CC[C@]1(NNC(=O)Nc1cc[nH]n1)[C@@H]2Br,0.000
CCOCN(C)[C@@]12CC[C@]1(NNC(=O)Nc1cc[nH]n1)[C@H]2Br,0.055